**Geometry and vibrations of OC/N=C/CF, C3H6FNO (calculated, gas phase, Å, at the energy minimum)**

Frequencies (harmonic, cm-1): 69, 129, 142, 205, 256, 394, 459, 649, 856, 983, 1052, 1067, 1097, 1103, 1158, 1230, 1263, 1293, 1359, 1421, 1447, 1507, 1513, 1734, 3025, 3057, 3063, 3116, 3136, 3865
Zero-point energy: 2.582 eV
Entropy at 298.15 K (vibrations below 60 cm^-1 counted as 60): 347.5 J/(mol K)
Rotational constants (GHz): 10.620, 1.583, 1.435

12
C3H6FNO
O 1.363 1.578 0.158
C 0.011 1.651 -0.255
N -0.638 0.373 -0.249
C 0.021 -0.649 0.110
C -0.664 -1.976 0.171
F 0.186 -2.956 -0.320
H 1.751 2.450 0.070
H -0.064 2.041 -1.273
H -0.563 2.303 0.408
H 1.069 -0.615 0.400
H -0.900 -2.237 1.204
H -1.573 -1.963 -0.424